Conformers (computed, isolated molecules, atoms numbered as in the SMILES, hydrogens last, machine-learned potential, ±0.1 kcal/mol)

C=C/C=C(/C(=O)SC)C1CCC1:

| conformer | shape | ΔE (kcal/mol) |
| --- | --- | --- |
| 1 | C1-C2-C3-C4 -179°; C3-C4-C5-O6 -149°; C4-C5-S7-C8 -177°; C3-C4-C9-C10 -142° | 0.00 |
| 2 | C1-C2-C3-C4 -179°; C3-C4-C5-O6 -149°; C4-C5-S7-C8 -177°; C3-C4-C9-C10 -141° | 0.17 |
| 3 | C1-C2-C3-C4 -180°; C3-C4-C5-O6 -161°; C4-C5-S7-C8 -178°; C3-C4-C9-C10 -56° | 1.45 |
| 4 | C1-C2-C3-C4 180°; C3-C4-C5-O6 -25°; C4-C5-S7-C8 -175°; C3-C4-C9-C10 25° | 1.48 |

C=C/C=C(\C(=O)SC)C1CCC1:

| conformer | shape | ΔE (kcal/mol) |
| --- | --- | --- |
| 1 | C1-C2-C3-C4 179°; C3-C4-C5-O6 28°; C4-C5-S7-C8 178°; C3-C4-C9-C10 -118° | 0.00 |
| 2 | C1-C2-C3-C4 180°; C3-C4-C5-O6 -126°; C4-C5-S7-C8 177°; C3-C4-C9-C10 -120° | 0.84 |
| 3 | C1-C2-C3-C4 -179°; C3-C4-C5-O6 -19°; C4-C5-S7-C8 -179°; C3-C4-C9-C10 9° | 1.67 |

C=C/C=C(/C(=O)SC)[C@H]1CO1:

| conformer | shape | ΔE (kcal/mol) |
| --- | --- | --- |
| 1 | C1-C2-C3-C4 -179°; C3-C4-C5-O6 -4°; C4-C5-S7-C8 177°; C3-C4-C9-C10 -104° | 0.00 |
| 2 | C1-C2-C3-C4 -178°; C3-C4-C5-O6 -178°; C4-C5-S7-C8 -180°; C3-C4-C9-C10 -94° | 0.09 |
| 3 | C1-C2-C3-C4 -179°; C3-C4-C5-O6 -9°; C4-C5-S7-C8 -175°; C3-C4-C9-C10 54° | 1.57 |
| 4 | C1-C2-C3-C4 -179°; C3-C4-C5-O6 152°; C4-C5-S7-C8 177°; C3-C4-C9-C10 54° | 1.87 |